Bond dissociation enthalpies, calculated (gas phase, 298.15 K, ±2 kJ/mol)

CC(C)c1cccnc1Oc1ccccc1:

bond: radicals formed; bond dissociation enthalpy (kJ/mol)
C-C: [CH3] + C[CH]c1cccnc1Oc1ccccc1; 317.7
C-C: C[CH]C + [c]1cccnc1Oc1ccccc1; 431.7
C-O: CC(C)c1[c]nccc1 + [O]c1ccccc1; 335.5
C-O: CC(C)c1cccnc1[O] + [c]1ccccc1; 354.5
C-H: [CH2]C(C)c1cccnc1Oc1ccccc1 + [H]; 427.6
C-H: C[C](C)c1cccnc1Oc1ccccc1 + [H]; 371.7
C-H: CC(C)c1[c]ccnc1Oc1ccccc1 + [H]; 467.2
C-H: CC(C)c1c[c]cnc1Oc1ccccc1 + [H]; 477.7
C-H: CC(C)c1cc[c]nc1Oc1ccccc1 + [H]; 453.3
C-H: CC(C)c1cccnc1Oc1[c]cccc1 + [H]; 476.4
C-H: CC(C)c1cccnc1Oc1c[c]ccc1 + [H]; 471.5
C-H: CC(C)c1cccnc1Oc1cc[c]cc1 + [H]; 473.8

CC(C)c1cccnc1S:

C-C: [CH3] + C[CH]c1cccnc1S; 319.0
C-C: C[CH]C + Sc1[c]cccn1; 427.1
C-S: CC(C)c1[c]nccc1 + [SH]; 352.3
C-H: [CH2]C(C)c1cccnc1S + [H]; 424.4
C-H: C[C](C)c1cccnc1S + [H]; 377.8
C-H: CC(C)c1[c]ccnc1S + [H]; 465.4
C-H: CC(C)c1c[c]cnc1S + [H]; 475.7
C-H: CC(C)c1cc[c]nc1S + [H]; 452.1
S-H: CC(C)c1cccnc1[S] + [H]; 362.4